# Conformers, calculated (gas phase, atoms numbered as in the SMILES, hydrogens last, ±0.004 eV)

## CO[C@@H](C=O)/C=C/[S@](C)=O

conformer: shape | relative energy (eV)
- 1: C1-O2-C3-C4 73°; O2-C3-C4-O5 -146°; O2-C3-C6-C7 -4°; C6-C7-S8-C9 119° | 0.000
- 2: C1-O2-C3-C4 73°; O2-C3-C4-O5 1°; O2-C3-C6-C7 -1°; C6-C7-S8-C9 118° | 0.015
- 3: C1-O2-C3-C4 158°; O2-C3-C4-O5 -157°; O2-C3-C6-C7 -11°; C6-C7-S8-C9 118° | 0.022

## CO[C@@H](C=O)/C=C\[S@@](C)=O

- 1: C1-O2-C3-C4 166°; O2-C3-C4-O5 178°; O2-C3-C6-C7 151°; C6-C7-S8-C9 113° | 0.000
- 2: C1-O2-C3-C4 162°; O2-C3-C4-O5 145°; O2-C3-C6-C7 114°; C6-C7-S8-C9 -128° | 0.060
- 3: C1-O2-C3-C4 75°; O2-C3-C4-O5 2°; O2-C3-C6-C7 158°; C6-C7-S8-C9 -113° | 0.060

## CO[C@@H](C=O)/C=C\[S@](C)=O

- 1: C1-O2-C3-C4 162°; O2-C3-C4-O5 159°; O2-C3-C6-C7 155°; C6-C7-S8-C9 106° | 0.000
- 2: C1-O2-C3-C4 74°; O2-C3-C4-O5 5°; O2-C3-C6-C7 157°; C6-C7-S8-C9 124° | 0.043
- 3: C1-O2-C3-C4 153°; O2-C3-C4-O5 -168°; O2-C3-C6-C7 -11°; C6-C7-S8-C9 -82° | 0.127

## O[C@@H](S)c1ccc(Cl)cc1

- 1: H11-O1-C2-S3 40°; O1-C2-S3-H13 72°; O1-C2-C4-C5 -18° | 0.000
- 2: H11-O1-C2-S3 -45°; O1-C2-S3-H13 -63°; O1-C2-C4-C5 2° | 0.018
- 3: H11-O1-C2-S3 -177°; O1-C2-S3-H13 -60°; O1-C2-C4-C5 135° | 0.092
- 4: H11-O1-C2-S3 -179°; O1-C2-S3-H13 78°; O1-C2-C4-C5 149° | 0.107
- 5: H11-O1-C2-S3 179°; O1-C2-S3-H13 165°; O1-C2-C4-C5 132° | 0.157

## CS[C@@H]1CC[C@H](S(C)(=O)=O)C1

- 1: C1-S2-C3-C4 52°; C5-C6-S7-C8 177° | 0.000
- 2: C1-S2-C3-C4 -67°; C5-C6-S7-C8 -177° | 0.011
- 3: C1-S2-C3-C4 57°; C5-C6-S7-C8 70° | 0.017
- 4: C1-S2-C3-C4 -177°; C5-C6-S7-C8 -177° | 0.020
- 5: C1-S2-C3-C4 -180°; C5-C6-S7-C8 67° | 0.027

## C[Si](C)(C)C[C@@](N)(C#N)CC(=O)O

- 1: C1-Si2-C5-C6 -161°; Si2-C5-C6-N7 -174°; C5-C6-N7-H25 47°; C5-C6-C10-C11 51°; C6-C10-C11-O12 -134°; hydrogen bond O13-H···N7 1.84 Å | 0.000
- 2: C1-Si2-C5-C6 -82°; Si2-C5-C6-N7 175°; C5-C6-N7-H25 165°; C5-C6-C10-C11 57°; C6-C10-C11-O12 -144°; hydrogen bond O13-H···N7 1.80 Å | 0.006
- 3: C1-Si2-C5-C6 -43°; Si2-C5-C6-N7 -47°; C5-C6-N7-H25 -55°; C5-C6-C10-C11 -178°; C6-C10-C11-O12 -20°; hydrogen bond N7-H···O12 2.19 Å | 0.054
- 4: C1-Si2-C5-C6 -50°; Si2-C5-C6-N7 68°; C5-C6-N7-H25 172°; C5-C6-C10-C11 -58°; C6-C10-C11-O12 0° | 0.085
- 5: C1-Si2-C5-C6 -169°; Si2-C5-C6-N7 65°; C5-C6-N7-H25 176°; C5-C6-C10-C11 -164°; C6-C10-C11-O12 138° | 0.115